Tautomeric equilibria, calculated (isolated molecules, 298.15 K, ±3 kJ/mol)

| tautomer A | tautomer B | ΔH (A to B) (kJ/mol) | ΔG (A to B) (kJ/mol) |
| --- | --- | --- | --- |
| OCC=C(O)Cc1ccc(C(F)(F)F)cc1 | O=C(CCO)Cc1ccc(C(F)(F)F)cc1 | -39 | -40 |
| OCCC(O)=Cc1ccc(C(F)(F)F)cc1 | O=C(CCO)Cc1ccc(C(F)(F)F)cc1 | -27 | -28 |